# Electron affinities of radicals, calculated (isolated molecules, 298.15 K, ±0.7 kcal/mol)

radical: anion, electron affinity (kcal/mol)
COC1(CC(F)c2nnns2)CC[C](C(C)=O)CC1: COC1(CC(F)c2nnns2)CC[C-](C(C)=O)CC1, 40.5
COC1(Cl)CC([N]Cc2nocc2C(F)F)CC1CCO: COC1(Cl)CC([N-]Cc2nocc2C(F)F)CC1CCO, 45.5
[CH2]C(=O)C1CCC(CC(F)c2nnns2)(OC)CC1: [CH2-]C(=O)C1CCC(CC(F)c2nnns2)(OC)CC1, 51.9
COC1(Cl)CC(NCc2nocc2C(F)F)CC1CC[O]: COC1(Cl)CC(NCc2nocc2C(F)F)CC1CC[O-], 66.4